**Conformers (calculated, isolated molecules, atoms numbered as in the SMILES, hydrogens last, machine-learned potential, ±0.4 kJ/mol)**

O=C(O)c1ccncc1O

conformer: shape | ΔE (kJ/mol)
1: O1-C2-O3-H11 0°; O1-C2-C4-C5 180°; C8-C9-O10-H15 -180°; hydrogen bond O10-H···O1 1.79 Å | 0.0
2: O1-C2-O3-H11 0°; O1-C2-C4-C5 1°; C8-C9-O10-H15 180° | 14.5
3: O1-C2-O3-H11 180°; O1-C2-C4-C5 180°; C8-C9-O10-H15 180°; hydrogen bond O10-H···O1 1.74 Å | 23.2

C(#C[C@H]1CCCC[C@H]1CNc1cnnnc1)OCc1ccncn1

1: C7-C8-C9-N10 71°; C8-C9-N10-C11 -81°; C9-N10-C11-C12 164°; C1-O17-C18-C19 -60°; O17-C18-C19-C20 -61°; C2 on C3 axial; C9 on C8 equatorial | 0.0
2: C7-C8-C9-N10 -61°; C8-C9-N10-C11 -69°; C9-N10-C11-C12 168°; C1-O17-C18-C19 -61°; O17-C18-C19-C20 -27°; C2 on C3 axial; C9 on C8 equatorial | 15.2
3: C7-C8-C9-N10 -167°; C8-C9-N10-C11 -129°; C9-N10-C11-C12 -25°; C1-O17-C18-C19 34°; O17-C18-C19-C20 -119°; C2 on C3 equatorial; C9 on C8 axial | 17.6
4: C7-C8-C9-N10 -153°; C8-C9-N10-C11 180°; C9-N10-C11-C12 -14°; C1-O17-C18-C19 -53°; O17-C18-C19-C20 111°; C2 on C3 equatorial; C9 on C8 axial | 17.7